Calculated geometry (isolated molecules, Å, at the energy minimum)

23
C9H11NO2
C 0.29 -0.03 -1.04
H -1.67 -1.16 3.78
H -2.54 0.24 1.51
C 1.38 0.95 1.32
H 1.80 1.13 -2.04
H 0.23 0.82 -3.79
N -0.20 -0.32 2.63
H -1.59 -1.75 2.12
C 1.38 0.83 -1.09
O -2.56 0.04 2.45
C -0.25 -0.41 0.19
O -1.35 -1.27 -2.20
H 0.03 0.34 3.36
H -0.30 -0.77 -4.39
C -1.52 -0.86 2.75
H 1.30 -0.57 -3.64
C 0.29 0.07 1.38
H 2.76 2.00 0.07
C 0.26 -0.25 -3.61
C 1.91 1.32 0.10
H 1.81 1.33 2.23
H -1.09 -1.09 0.17
C -0.35 -0.58 -2.27
SMILES: CC(=O)c1cccc(NCO)c1

11
C2H6BrClSi
H 1.58 0.16 -2.14
H -0.80 -1.14 -0.82
C -0.98 -0.07 1.03
H -0.73 0.89 1.47
H 2.17 -0.89 -0.05
Cl -0.21 -1.34 2.03
Br -1.47 1.17 -1.43
Si 1.34 0.15 -0.69
C -0.49 -0.18 -0.40
H 1.65 1.47 -0.10
H -2.06 -0.22 1.10
SMILES: [SiH3][C@H](Br)CCl

42
C14H19ClN2O5S
H 3.59 0.54 4.05
S -3.81 -0.70 -1.77
C -0.73 0.65 -2.01
O -3.74 2.47 -0.93
C 0.93 -0.36 -0.32
H -2.34 2.74 -2.35
C -2.71 2.17 -1.49
H -0.75 1.35 -2.84
O -3.75 -2.13 -1.82
C 6.14 -0.11 2.05
N 5.04 -0.23 1.22
H -3.31 0.26 0.33
H -0.95 -0.32 -2.46
H -2.55 -2.08 0.41
Cl 6.63 0.48 4.68
O 0.12 -0.05 0.81
C -1.81 1.04 -1.00
H -6.10 -0.56 -1.95
C -5.40 -0.24 -1.18
C -1.86 -1.32 0.03
C 0.69 0.65 -1.44
H 7.14 -0.27 1.69
C -2.66 -0.12 -0.46
H 1.41 0.44 -2.23
H -5.60 -0.76 -0.25
H 5.01 -0.47 0.24
C 3.92 0.01 1.94
H -1.37 -0.61 2.01
H 1.85 0.16 1.92
C -0.86 -1.02 1.14
H 0.92 1.64 -1.04
H -5.43 0.84 -1.05
H -1.35 -1.80 -0.81
O -3.53 0.06 -2.96
H -0.38 -1.95 1.44
C 2.40 -0.36 0.06
C 4.25 0.30 3.24
C 5.67 0.21 3.29
O 3.26 -0.62 -0.77
H 0.72 -1.37 -0.68
N 2.65 -0.04 1.35
H -1.32 1.48 -0.13
SMILES: CS(=O)(=O)[C@H]1CCO[C@H](C(=O)Nc2cc(Cl)c[nH]2)CC[C@H]1C=O

42
C14H19ClN2O5S
C -0.17 2.21 -0.85
C 1.99 0.37 -0.17
C -1.09 -0.55 1.16
H 0.10 -0.02 2.74
C -1.98 -4.78 -2.53
H -0.33 4.71 2.35
H -0.15 -6.01 -2.81
H 1.57 0.70 -2.25
O 1.49 1.98 3.58
H -3.04 -2.85 -2.10
H 2.17 0.03 1.91
H -1.92 2.05 0.34
H 2.27 1.42 -0.04
C 0.14 4.14 3.14
H -0.81 -1.58 0.87
O -2.24 -0.20 1.11
S 0.97 2.73 2.47
C 1.08 0.24 -1.38
H -0.58 3.82 3.89
H -1.14 1.83 2.47
C 0.06 0.28 1.69
H 1.38 -1.27 1.07
H 0.85 2.58 -0.80
H 1.04 -3.77 -2.34
Cl -3.28 -5.88 -2.74
C -0.65 -5.08 -2.61
H -1.11 -0.90 -1.74
N 0.04 -3.92 -2.38
O 1.84 -1.98 -1.86
H 0.93 4.73 3.61
C -0.91 2.43 0.45
N -0.41 -1.61 -1.88
O -0.19 0.82 -1.17
C -0.84 -2.91 -2.15
C 0.88 -1.23 -1.73
H -0.69 2.75 -1.64
H 2.91 -0.17 -0.40
H -0.99 3.51 0.62
C -0.35 1.77 1.72
O 1.86 3.20 1.45
C -2.12 -3.39 -2.23
C 1.43 -0.18 1.14
SMILES: CS(=O)(=O)[C@H]1CCO[C@H](C(=O)Nc2cc(Cl)c[nH]2)CC[C@@H]1C=O

42
C14H19ClN2O5S
C 2.55 1.65 3.86
H 0.00 -2.19 -2.33
H 1.39 -4.30 0.40
C 0.87 1.57 2.42
O -0.52 3.20 0.54
O -1.95 -0.00 0.22
N -0.18 1.20 1.58
H -3.61 -0.34 -0.97
H -0.45 0.22 1.58
H -2.78 1.87 0.01
H 0.60 1.72 -2.03
S -0.12 -2.64 -0.05
H -3.04 -1.66 0.06
H 2.46 0.39 -1.81
C 1.24 -3.68 -0.47
C 1.63 0.77 3.24
H 0.53 -0.03 -0.37
H -1.49 2.61 -1.84
H 2.84 3.84 3.64
Cl 3.75 1.18 5.00
O -1.28 -3.48 0.11
C -0.16 0.95 -2.14
C -1.50 1.53 -1.66
C 2.34 2.92 3.41
C -0.41 -1.60 -1.51
C -0.78 2.01 0.69
N 1.30 2.86 2.52
H -2.33 1.13 -2.24
C -1.92 -1.46 -1.76
O 0.30 -1.82 1.06
H -0.23 0.74 -3.21
H -2.03 -0.87 -2.67
H 1.53 -0.29 3.38
O 2.21 -1.48 -2.49
C -2.72 -0.86 -0.60
C 1.80 -0.48 -1.94
H -2.33 -2.45 -1.97
C -1.84 1.35 -0.19
H 0.96 -4.29 -1.33
C 0.39 -0.30 -1.42
H 0.89 3.59 1.96
H 2.11 -3.08 -0.69
SMILES: CS(=O)(=O)[C@H]1CCO[C@@H](C(=O)Nc2cc(Cl)c[nH]2)CC[C@@H]1C=O

12
C3H2Cl2N4O
Cl 2.95 0.28 -0.04
C -0.13 -0.16 2.02
H -1.98 -0.10 -0.95
C 1.43 0.08 0.67
N 1.22 -0.03 1.96
N -0.77 -0.14 0.87
N -1.32 0.03 -1.69
N 0.26 0.02 -0.02
H -1.60 0.04 -2.65
Cl -0.94 -0.35 3.49
C -0.01 0.10 -1.43
O 0.89 0.23 -2.22
SMILES: NC(=O)n1nc(Cl)nc1Cl